# Bond lengths and angles of C[C@H](c1ccccc1)[C@]12O[C@@H](CC(=O)c3nccnn3)[C@H]1S2 (calculated, isolated molecules, atoms numbered as in the SMILES, hydrogens last)

bond,length (Å)
C1-C2,1.530
C2-C3,1.512
C3:C4,1.397
C4:C5,1.389
C5:C6,1.392
C6:C7,1.389
C7:C8,1.392
C2-C9,1.501
C9-O10,1.422
O10-C11,1.460
C11-C12,1.503
C12-C13,1.503
C13=O14,1.209
C13-C15,1.515
C15:N16,1.341
N16:C17,1.319
C17:C18,1.398
C18:N19,1.325
N19:N20,1.334
C11-C21,1.526
C21-S22,1.819
C8:C3,1.393
C21-C9,1.478
S22-C9,1.825
N20:C15,1.329

angle,value (degrees)
C1-C2-C3,112.1
C1-C2-C9,110.1
C3-C2-C9,111.5
C2-C3-C4,120.8
C2-C3-C8,120.3
C4-C3-C8,118.9
C3-C4-C5,120.4
C4-C5-C6,120.3
C5-C6-C7,119.6
C6-C7-C8,120.0
C7-C8-C3,120.8
C2-C9-O10,118.8
C2-C9-C21,133.2
C2-C9-S22,121.5